Tautomers (computed, isolated molecules, 298.15 K, ±0.02 eV):

tautomer A: tautomer B, ΔH (A to B) (eV), ΔG (A to B) (eV)
O=[N+]([O-])Nc1ncccc1Cl: O=[N+]([O-])N=c1[nH]cccc1Cl, 0.148, 0.161